## Calculated imine formation with methylamine with CN by substituent (gas phase, 298.15 K, from a machine-learned potential, ±1.8 kJ/mol)

{"substituent": "methylsulfinyl", "molecule": "CS(=O)CC=O", "product": "CN=CCS(C)=O + O", "reaction_enthalpy_kj_per_mol": -29.3}
{"substituent": "amino", "molecule": "NCC=O", "product": "CN=CCN + O", "reaction_enthalpy_kj_per_mol": -19.6}
{"substituent": "cyclobutyl", "molecule": "O=CCC1CCC1", "product": "CN=CCC1CCC1 + O", "reaction_enthalpy_kj_per_mol": -19.7}
{"substituent": "chloromethyl", "molecule": "O=CCCCl", "product": "CN=CCCCl + O", "reaction_enthalpy_kj_per_mol": -18.3}
{"substituent": "propynyl", "molecule": "CC#CCC=O", "product": "CC#CCC=NC + O", "reaction_enthalpy_kj_per_mol": -21.5}
{"substituent": "dihydroxyboryl", "molecule": "O=CCB(O)O", "product": "CN=CCB(O)O + O", "reaction_enthalpy_kj_per_mol": -27.2}
{"substituent": "4-methylphenyl", "molecule": "Cc1ccc(CC=O)cc1", "product": "CN=CCc1ccc(C)cc1 + O", "reaction_enthalpy_kj_per_mol": -21.7}
{"substituent": "trifluoromethoxy", "molecule": "O=CCOC(F)(F)F", "product": "CN=CCOC(F)(F)F + O", "reaction_enthalpy_kj_per_mol": -27.5}
{"substituent": "methylthio", "molecule": "CSCC=O", "product": "CN=CCSC + O", "reaction_enthalpy_kj_per_mol": -22.5}
{"substituent": "4-nitrophenyl", "molecule": "O=CCc1ccc([N+](=O)[O-])cc1", "product": "CN=CCc1ccc([N+](=O)[O-])cc1 + O", "reaction_enthalpy_kj_per_mol": -25.7}
{"substituent": "acetamido", "molecule": "CC(=O)NCC=O", "product": "CN=CCNC(C)=O + O", "reaction_enthalpy_kj_per_mol": -25.1}
{"substituent": "fluoromethyl", "molecule": "O=CCCF", "product": "CN=CCCF + O", "reaction_enthalpy_kj_per_mol": -19.6}
{"substituent": "trifluoromethyl", "molecule": "O=CCC(F)(F)F", "product": "CN=CCC(F)(F)F + O", "reaction_enthalpy_kj_per_mol": -29.9}
{"substituent": "4-(trifluoromethyl)phenyl", "molecule": "O=CCc1ccc(C(F)(F)F)cc1", "product": "CN=CCc1ccc(C(F)(F)F)cc1 + O", "reaction_enthalpy_kj_per_mol": -24.6}
{"substituent": "fluoro", "molecule": "O=CCF", "product": "CN=CCF + O", "reaction_enthalpy_kj_per_mol": -25.5}
{"substituent": "bromo", "molecule": "O=CCBr", "product": "CN=CCBr + O", "reaction_enthalpy_kj_per_mol": -27.9}
{"substituent": "allyl", "molecule": "C=CCCC=O", "product": "C=CCCC=NC + O", "reaction_enthalpy_kj_per_mol": -19.8}
{"substituent": "cyanomethyl", "molecule": "N#CCCC=O", "product": "CN=CCCC#N + O", "reaction_enthalpy_kj_per_mol": -25.2}
{"substituent": "cyclopropyl", "molecule": "O=CCC1CC1", "product": "CN=CCC1CC1 + O", "reaction_enthalpy_kj_per_mol": -20.8}
{"substituent": "4-aminophenyl", "molecule": "Nc1ccc(CC=O)cc1", "product": "CN=CCc1ccc(N)cc1 + O", "reaction_enthalpy_kj_per_mol": -21.0}